# Enthalpies of homolysis (computed, gas phase, 298.15 K, ±2 kJ/mol)

## COCC=C(c1ccc(Cl)cc1)C1CC1

{"bond": "C-O", "radicals_formed": "C[O] (methoxy radical) + [CH2]C=C(c1ccc(Cl)cc1)C1CC1", "enthalpy_of_homolysis_kj_per_mol": 276}
{"bond": "C-H", "radicals_formed": "CO[CH]C=C(c1ccc(Cl)cc1)C1CC1 + [H] (hydrogen atom)", "enthalpy_of_homolysis_kj_per_mol": 320}
{"bond": "C-O", "radicals_formed": "[CH3] (methyl radical) + [O]CC=C(c1ccc(Cl)cc1)C1CC1", "enthalpy_of_homolysis_kj_per_mol": 351}
{"bond": "C-H", "radicals_formed": "COCC=C([C]1CC1)c1ccc(Cl)cc1 + [H] (hydrogen atom)", "enthalpy_of_homolysis_kj_per_mol": 398}
{"bond": "C-H", "radicals_formed": "[CH2]OCC=C(c1ccc(Cl)cc1)C1CC1 + [H] (hydrogen atom)", "enthalpy_of_homolysis_kj_per_mol": 401}
{"bond": "C-C", "radicals_formed": "[CH2]OC + [CH]=C(c1ccc(Cl)cc1)C1CC1", "enthalpy_of_homolysis_kj_per_mol": 404}
{"bond": "C-Cl", "radicals_formed": "COCC=C(c1cc[c]cc1)C1CC1 + [Cl] (chlorine atom)", "enthalpy_of_homolysis_kj_per_mol": 406}
{"bond": "C-C", "radicals_formed": "COCC=[C]c1ccc(Cl)cc1 + [CH]1CC1", "enthalpy_of_homolysis_kj_per_mol": 425}
{"bond": "C-H", "radicals_formed": "COCC=C(c1ccc(Cl)cc1)C1[CH]C1 + [H] (hydrogen atom)", "enthalpy_of_homolysis_kj_per_mol": 455}
{"bond": "C-H", "radicals_formed": "COC[C]=C(c1ccc(Cl)cc1)C1CC1 + [H] (hydrogen atom)", "enthalpy_of_homolysis_kj_per_mol": 456}
{"bond": "C-C", "radicals_formed": "COCC=[C]C1CC1 + Clc1cc[c]cc1", "enthalpy_of_homolysis_kj_per_mol": 468}
{"bond": "C-H", "radicals_formed": "COCC=C(c1[c]cc(Cl)cc1)C1CC1 + [H] (hydrogen atom)", "enthalpy_of_homolysis_kj_per_mol": 471}
{"bond": "C-H", "radicals_formed": "COCC=C(c1c[c]c(Cl)cc1)C1CC1 + [H] (hydrogen atom)", "enthalpy_of_homolysis_kj_per_mol": 478}

## COC(=O)c1cocc1C(=O)O

{"bond": "C-O", "radicals_formed": "[CH3] (methyl radical) + [O]C(=O)c1cocc1C(=O)O", "enthalpy_of_homolysis_kj_per_mol": 386}
{"bond": "C-H", "radicals_formed": "[CH2]OC(=O)c1cocc1C(=O)O + [H] (hydrogen atom)", "enthalpy_of_homolysis_kj_per_mol": 419}
{"bond": "C-O", "radicals_formed": "C[O] (methoxy radical) + O=[C]c1cocc1C(=O)O", "enthalpy_of_homolysis_kj_per_mol": 434}
{"bond": "C-O", "radicals_formed": "COC(=O)c1cocc1[C]=O + [OH] (hydroxyl radical)", "enthalpy_of_homolysis_kj_per_mol": 471}
{"bond": "O-H", "radicals_formed": "COC(=O)c1cocc1C([O])=O + [H] (hydrogen atom)", "enthalpy_of_homolysis_kj_per_mol": 476}
{"bond": "C-C", "radicals_formed": "COC(=O)c1[c]coc1 + O=[C]O", "enthalpy_of_homolysis_kj_per_mol": 480}
{"bond": "C-C", "radicals_formed": "CO[C]=O + O=C(O)c1[c]coc1", "enthalpy_of_homolysis_kj_per_mol": 485}
{"bond": "C-H", "radicals_formed": "COC(=O)c1[c]occ1C(=O)O + [H] (hydrogen atom)", "enthalpy_of_homolysis_kj_per_mol": 506}
{"bond": "C-H", "radicals_formed": "COC(=O)c1co[c]c1C(=O)O + [H] (hydrogen atom)", "enthalpy_of_homolysis_kj_per_mol": 513}

## C=COCC(C)(C)C

{"bond": "C-O", "radicals_formed": "C=C[O] + [CH2]C(C)(C)C", "enthalpy_of_homolysis_kj_per_mol": 282}
{"bond": "C-C", "radicals_formed": "[CH2]OC=C + C[C](C)C (tert-butyl radical)", "enthalpy_of_homolysis_kj_per_mol": 363}
{"bond": "C-C", "radicals_formed": "C=COC[C](C)C + [CH3] (methyl radical)", "enthalpy_of_homolysis_kj_per_mol": 370}
{"bond": "C-H", "radicals_formed": "C=CO[CH]C(C)(C)C + [H] (hydrogen atom)", "enthalpy_of_homolysis_kj_per_mol": 409}
{"bond": "C-O", "radicals_formed": "[CH]=C (vinyl radical) + CC(C)(C)C[O]", "enthalpy_of_homolysis_kj_per_mol": 421}
{"bond": "C-H", "radicals_formed": "[CH2]C(C)(C)COC=C + [H] (hydrogen atom)", "enthalpy_of_homolysis_kj_per_mol": 429}
{"bond": "C-H", "radicals_formed": "C=[C]OCC(C)(C)C + [H] (hydrogen atom)", "enthalpy_of_homolysis_kj_per_mol": 459}
{"bond": "C-H", "radicals_formed": "[CH]=COCC(C)(C)C + [H] (hydrogen atom)", "enthalpy_of_homolysis_kj_per_mol": 473}

## C=CC1CC(CC)CO1

{"bond": "C-H", "radicals_formed": "C=C[C]1CC(CC)CO1 + [H] (hydrogen atom)", "enthalpy_of_homolysis_kj_per_mol": 326}
{"bond": "C-C", "radicals_formed": "C=CC1C[CH]CO1 + [CH2]C (ethyl radical)", "enthalpy_of_homolysis_kj_per_mol": 364}
{"bond": "C-C", "radicals_formed": "[CH2]C1COC(C=C)C1 + [CH3] (methyl radical)", "enthalpy_of_homolysis_kj_per_mol": 373}
{"bond": "C-H", "radicals_formed": "C=CC1CC(CC)[CH]O1 + [H] (hydrogen atom)", "enthalpy_of_homolysis_kj_per_mol": 392}
{"bond": "C-C", "radicals_formed": "[CH]=C (vinyl radical) + CCC1C[CH]OC1", "enthalpy_of_homolysis_kj_per_mol": 401}
{"bond": "C-H", "radicals_formed": "C=CC1C[C](CC)CO1 + [H] (hydrogen atom)", "enthalpy_of_homolysis_kj_per_mol": 405}
{"bond": "C-H", "radicals_formed": "C=CC1CC([CH]C)CO1 + [H] (hydrogen atom)", "enthalpy_of_homolysis_kj_per_mol": 413}
{"bond": "C-H", "radicals_formed": "C=CC1[CH]C(CC)CO1 + [H] (hydrogen atom)", "enthalpy_of_homolysis_kj_per_mol": 415}
{"bond": "C-H", "radicals_formed": "[CH2]CC1COC(C=C)C1 + [H] (hydrogen atom)", "enthalpy_of_homolysis_kj_per_mol": 424}
{"bond": "C-H", "radicals_formed": "C=[C]C1CC(CC)CO1 + [H] (hydrogen atom)", "enthalpy_of_homolysis_kj_per_mol": 454}
{"bond": "C-H", "radicals_formed": "[CH]=CC1CC(CC)CO1 + [H] (hydrogen atom)", "enthalpy_of_homolysis_kj_per_mol": 466}

## FC(F)(F)c1ncc(-c2ccccc2)cn1

{"bond": "C-C", "radicals_formed": "F[C](F)F + [c]1ncc(-c2ccccc2)cn1", "enthalpy_of_homolysis_kj_per_mol": 435}
{"bond": "C-H", "radicals_formed": "FC(F)(F)c1n[c]c(-c2ccccc2)cn1 + [H] (hydrogen atom)", "enthalpy_of_homolysis_kj_per_mol": 448}
{"bond": "C-H", "radicals_formed": "FC(F)(F)c1ncc(-c2[c]cccc2)cn1 + [H] (hydrogen atom)", "enthalpy_of_homolysis_kj_per_mol": 472}
{"bond": "C-H", "radicals_formed": "FC(F)(F)c1ncc(-c2c[c]ccc2)cn1 + [H] (hydrogen atom)", "enthalpy_of_homolysis_kj_per_mol": 473}
{"bond": "C-H", "radicals_formed": "FC(F)(F)c1ncc(-c2cc[c]cc2)cn1 + [H] (hydrogen atom)", "enthalpy_of_homolysis_kj_per_mol": 474}
{"bond": "C-F", "radicals_formed": "[F] (fluorine atom) + F[C](F)c1ncc(-c2ccccc2)cn1", "enthalpy_of_homolysis_kj_per_mol": 490}
{"bond": "C-C", "radicals_formed": "FC(F)(F)c1nc[c]cn1 + [c]1ccccc1 (phenyl radical)", "enthalpy_of_homolysis_kj_per_mol": 504}

## NCc1ccc(-c2ccc(F)cc2)cc1

{"bond": "C-N", "radicals_formed": "[NH2] (amino radical) + [CH2]c1ccc(-c2ccc(F)cc2)cc1", "enthalpy_of_homolysis_kj_per_mol": 303}
{"bond": "C-H", "radicals_formed": "N[CH]c1ccc(-c2ccc(F)cc2)cc1 + [H] (hydrogen atom)", "enthalpy_of_homolysis_kj_per_mol": 332}
{"bond": "C-C", "radicals_formed": "[CH2]N + Fc1ccc(-c2cc[c]cc2)cc1", "enthalpy_of_homolysis_kj_per_mol": 400}
{"bond": "N-H", "radicals_formed": "[NH]Cc1ccc(-c2ccc(F)cc2)cc1 + [H] (hydrogen atom)", "enthalpy_of_homolysis_kj_per_mol": 418}
{"bond": "C-H", "radicals_formed": "NCc1c[c]c(-c2ccc(F)cc2)cc1 + [H] (hydrogen atom)", "enthalpy_of_homolysis_kj_per_mol": 469}
{"bond": "C-H", "radicals_formed": "NCc1[c]cc(-c2ccc(F)cc2)cc1 + [H] (hydrogen atom)", "enthalpy_of_homolysis_kj_per_mol": 471}
{"bond": "C-H", "radicals_formed": "NCc1ccc(-c2[c]cc(F)cc2)cc1 + [H] (hydrogen atom)", "enthalpy_of_homolysis_kj_per_mol": 472}
{"bond": "C-H", "radicals_formed": "NCc1ccc(-c2c[c]c(F)cc2)cc1 + [H] (hydrogen atom)", "enthalpy_of_homolysis_kj_per_mol": 481}
{"bond": "C-C", "radicals_formed": "NCc1cc[c]cc1 + Fc1cc[c]cc1", "enthalpy_of_homolysis_kj_per_mol": 498}
{"bond": "C-F", "radicals_formed": "NCc1ccc(-c2cc[c]cc2)cc1 + [F] (fluorine atom)", "enthalpy_of_homolysis_kj_per_mol": 530}